Computed conformers (gas phase, atoms numbered as in the SMILES, hydrogens last, machine-learned potential, ±0.1 kcal/mol)

**CC[C@H]1C[C@](F)(S(C)(=O)=O)CC[C@H]1[C@@H](C)CC(C)(C)C**

{"conformer": "1", "shape": "C1-C2-C3-C4 56°; C4-C5-S7-C8 170°; C12-C13-C14-C15 172°; C13-C14-C16-C17 175°; C14-C16-C17-C18 85°; C2 on C3 axial; F6 on C5 axial; S7 on C5 equatorial; C14 on C13 equatorial", "delta_e_kcal_per_mol": 0.00}
{"conformer": "2", "shape": "C1-C2-C3-C4 53°; C4-C5-S7-C8 68°; C12-C13-C14-C15 -84°; C13-C14-C16-C17 150°; C14-C16-C17-C18 174°; C2 on C3 axial; F6 on C5 axial; S7 on C5 equatorial; C14 on C13 equatorial", "delta_e_kcal_per_mol": 0.10}
{"conformer": "3", "shape": "C1-C2-C3-C4 48°; C4-C5-S7-C8 171°; C12-C13-C14-C15 50°; C13-C14-C16-C17 135°; C14-C16-C17-C18 176°; C2 on C3 axial; F6 on C5 axial; S7 on C5 equatorial; C14 on C13 equatorial", "delta_e_kcal_per_mol": 0.72}
{"conformer": "4", "shape": "C1-C2-C3-C4 48°; C4-C5-S7-C8 168°; C12-C13-C14-C15 49°; C13-C14-C16-C17 69°; C14-C16-C17-C18 44°; C2 on C3 axial; F6 on C5 axial; S7 on C5 equatorial; C14 on C13 equatorial", "delta_e_kcal_per_mol": 0.96}
{"conformer": "5", "shape": "C1-C2-C3-C4 136°; C4-C5-S7-C8 66°; C12-C13-C14-C15 -170°; C13-C14-C16-C17 179°; C14-C16-C17-C18 -43°; C2 on C3 axial; F6 on C5 axial; S7 on C5 equatorial; C14 on C13 equatorial", "delta_e_kcal_per_mol": 2.12}

**CC[C@H]1C[C@H]2CCCC[C@H](C(F)F)[C@H]2[C@@H](F)C1**

{"conformer": "1", "shape": "C1-C2-C3-C4 62°; C9-C10-C11-F12 -56°; C2 on C3 equatorial; C6 on C5 equatorial; C10 on C14 axial; F16 on C15 equatorial", "delta_e_kcal_per_mol": 0.00}
{"conformer": "2", "shape": "C1-C2-C3-C4 177°; C9-C10-C11-F12 59°", "delta_e_kcal_per_mol": 0.03}
{"conformer": "3", "shape": "C1-C2-C3-C4 69°; C9-C10-C11-F12 60°", "delta_e_kcal_per_mol": 0.19}
{"conformer": "4", "shape": "C1-C2-C3-C4 64°; C9-C10-C11-F12 54°; C2 on C3 equatorial; C6 on C5 equatorial; C10 on C14 axial; F16 on C15 equatorial", "delta_e_kcal_per_mol": 0.40}
{"conformer": "5", "shape": "C1-C2-C3-C4 -63°; C9-C10-C11-F12 -56°; C2 on C3 equatorial; C6 on C5 equatorial; C10 on C14 axial; F16 on C15 equatorial", "delta_e_kcal_per_mol": 0.77}